## Enthalpies of isomers (computed, gas phase, 298.15 K, ±1.2 kJ/mol)

### C12H15NO

isomer	ΔH relative to the lowest isomer listed (kJ/mol)
C=C[C@H](O)C[C@H](C=C)c1ccncc1	0
C=C[C@H](O)C[C@@H](C=C)c1ccncc1	3

### C15H13NO2

isomer	ΔH relative to the lowest isomer listed (kJ/mol)
O=C(COc1ccccc1)/N=C/c1ccccc1	0
O=C(COc1ccccc1)/N=C\c1ccccc1	11

### C12H12F2N2O2

isomer	ΔH relative to the lowest isomer listed (kJ/mol)
C=C[C@H](N/C=C/c1ccc([N+](=O)[O-])cc1)C(F)F	0
C=C[C@H](N/C=C\c1ccc([N+](=O)[O-])cc1)C(F)F	4